# Geometry and vibrations of C=CO[C@@H](/C=C/OC)[N+](=O)[O-], C6H9NO4 (calculated, gas phase, Å, at the energy minimum)

20
C6H9NO4
C -2.5169 0.4234 -1.2832
O -1.8121 0.0606 1.8209
H -2.9872 1.2945 -1.7114
C 3.3365 1.0811 0.9080
H -2.6315 -1.6698 -0.8829
N -1.2684 -0.7569 1.1072
O 3.1375 -0.0776 0.1114
H 2.9338 1.9629 0.4088
H 4.4084 1.1821 1.0303
H -4.0206 -0.8898 -1.8166
H 1.8025 -1.2888 -0.7572
O -1.1754 -1.9555 1.3188
H 0.7780 1.1706 0.8173
C -3.0676 -0.7868 -1.3237
C 0.7646 0.2704 0.2224
C 1.8633 -0.3899 -0.1584
C -0.5673 -0.2428 -0.1681
H 2.8593 0.9620 1.8811
O -1.3197 0.7762 -0.7206
H -0.5173 -1.1259 -0.8041

Harmonic vibrations (cm^-1): 57, 64, 70, 93, 133, 168, 224, 243, 288, 310, 345, 385, 391, 504, 609, 642, 708, 750, 760, 830, 867, 898, 967, 979, 985, 989, 1084, 1181, 1184, 1210, 1237, 1262, 1285, 1310, 1360, 1361, 1390, 1419, 1454, 1480, 1505, 1516, 1630, 1683, 1714, 3033, 3098, 3106, 3173, 3178, 3196, 3223, 3229, 3272
Zero-point energy: 97.3 kcal/mol
Entropy at 298.15 K (vibrations below 60 cm^-1 counted as 60): 447.6 J/(mol K)
Rotational constants (GHz): 1.947, 0.610, 0.547